Conformers of C#Cc1c(C)nnnc1Cn1cc(S(N)(=O)=O)nc1Cl, calculated (gas phase, atoms numbered as in the SMILES, hydrogens last, machine-learned potential, ±0.1 kcal/mol):

| conformer | shape | energy above the lowest (kcal/mol) |
| --- | --- | --- |
| 1 | N8-C9-C10-N11 -159°; C9-C10-N11-C12 -107°; C12-C13-S14-N15 -142°; C13-S14-N15-H28 66° | 0.00 |
| 2 | N8-C9-C10-N11 -99°; C9-C10-N11-C12 -91°; C12-C13-S14-N15 -128°; C13-S14-N15-H28 64° | 2.78 |
| 3 | N8-C9-C10-N11 -57°; C9-C10-N11-C12 94°; C12-C13-S14-N15 128°; C13-S14-N15-H28 66° | 2.94 |